## Bond lengths and angles (calculated, isolated molecules, atoms numbered as in the SMILES, hydrogens last)

### CN(/C=C/Cl)Cc1ccc([N+](=O)[O-])cc1

bond	length (Å)
C1-N2	1.448
N2-C3	1.388
C3=C4	1.338
C4-Cl5	1.729
N2-C6	1.454
C6-C7	1.508
C7:C8	1.392
C8:C9	1.390
C9:C10	1.384
C10-N11	1.468
N11=O12	1.222
N11-O13	1.222
C10:C14	1.388
C14:C15	1.386
C15:C7	1.396

angle	value (degrees)
C1-N2-C3	116.2
C1-N2-C6	114.1
C3-N2-C6	114.8
N2-C3-C4	125.9
C3-C4-Cl5	120.5
N2-C6-C7	112.2
C6-C7-C8	120.4
C6-C7-C15	120.2
C8-C7-C15	119.4
C7-C8-C9	120.8
C8-C9-C10	118.3
C9-C10-N11	118.8
C9-C10-C14	122.3
N11-C10-C14	118.9

### CN(/C=C\Cl)Cc1ccc([N+](=O)[O-])cc1

bond	length (Å)
C1-N2	1.453
N2-C3	1.391
C3=C4	1.337
C4-Cl5	1.726
N2-C6	1.456
C6-C7	1.508
C7:C8	1.395
C8:C9	1.387
C9:C10	1.387
C10-N11	1.468
N11=O12	1.222
N11-O13	1.222
C10:C14	1.385
C14:C15	1.389
C15:C7	1.393

angle	value (degrees)
C1-N2-C3	114.2
C1-N2-C6	112.4
C3-N2-C6	117.6
N2-C3-C4	128.0
C3-C4-Cl5	124.2
N2-C6-C7	112.3
C6-C7-C8	120.4
C6-C7-C15	120.2
C8-C7-C15	119.4
C7-C8-C9	120.6
C8-C9-C10	118.6
C9-C10-N11	118.9
C9-C10-C14	122.3
N11-C10-C14	118.8

### O=C(Oc1ccnnc1)[C@@H]1CCCCO1

bond	length (Å)
O1=C2	1.191
C2-O3	1.373
O3-C4	1.374
C4:C5	1.375
C5:C6	1.397
C6:N7	1.328
N7:N8	1.335
N8:C9	1.325
C2-C10	1.511
C10-C11	1.529
C11-C12	1.525
C12-C13	1.524
C13-C14	1.517
C14-O15	1.421
C9:C4	1.396
O15-C10	1.402

angle	value (degrees)
O1-C2-O3	124.8
O1-C2-C10	127.2
O3-C2-C10	108.0
C2-O3-C4	121.3
O3-C4-C5	127.0
O3-C4-C9	115.1
C5-C4-C9	117.8
C4-C5-C6	115.3
C5-C6-N7	125.1
C6-N7-N8	118.7
N7-N8-C9	119.5
N8-C9-C4	123.5
C2-C10-C11	110.8
C2-C10-O15	107.3

### CCC[C@@H](CC#N)N=O

bond	length (Å)
C1-C2	1.522
C2-C3	1.524
C3-C4	1.528
C4-C5	1.524
C5-C6	1.460
C6#N7	1.156
C4-N8	1.494
N8=O9	1.206

angle	value (degrees)
C1-C2-C3	111.2
C2-C3-C4	114.3
C3-C4-C5	115.3
C3-C4-N8	106.7
C5-C4-N8	112.4
C4-C5-C6	110.5
C5-C6-N7	178.2
C4-N8-O9	114.6

### C=CCC[C@@H](O)[C@@H](O)CCO

bond	length (Å)
C1=C2	1.332
C2-C3	1.496
C3-C4	1.531
C4-C5	1.514
C5-O6	1.419
C5-C7	1.524
C7-O8	1.424
C7-C9	1.522
C9-C10	1.514
C10-O11	1.431

angle	value (degrees)
C1-C2-C3	124.6
C2-C3-C4	112.7
C3-C4-C5	112.3
C4-C5-O6	107.8
C4-C5-C7	114.3
O6-C5-C7	110.1
C5-C7-O8	104.5
C5-C7-C9	114.0
O8-C7-C9	111.6
C7-C9-C10	113.4
C9-C10-O11	108.7

### C=CCC[C@@H](O)[C@H](O)CCO

bond	length (Å)
C1=C2	1.333
C2-C3	1.497
C3-C4	1.531
C4-C5	1.516
C5-O6	1.418
C5-C7	1.525
C7-O8	1.426
C7-C9	1.526
C9-C10	1.515
C10-O11	1.430

angle	value (degrees)
C1-C2-C3	124.2
C2-C3-C4	112.8
C3-C4-C5	113.3
C4-C5-O6	107.9
C4-C5-C7	112.9
O6-C5-C7	108.7
C5-C7-O8	108.7
C5-C7-C9	114.8
O8-C7-C9	111.6
C7-C9-C10	114.9
C9-C10-O11	108.1